Calculated bond dissociation enthalpies (gas phase, 298.15 K, some bonds left out, ±0.5 kcal/mol)

CC(CS(C)(=O)=O)OC(=O)CCN:

bond,radicals formed,bond dissociation enthalpy (kcal/mol)
C-C,[CH3] + CS(=O)(=O)C[CH]OC(=O)CCN,89.6
C-C,C[CH]OC(=O)CCN + [CH2]S(C)(=O)=O,91.8
C-S,[CH2]C(C)OC(=O)CCN + C[S](=O)=O,72.6
C-S,CC(C[S](=O)=O)OC(=O)CCN + [CH3],72.7
C-O,C[CH]CS(C)(=O)=O + NCCC([O])=O,89.0
C-O,CC([O])CS(C)(=O)=O + NCC[C]=O,101.7
C-C,CC(CS(C)(=O)=O)O[C]=O + [CH2]CN,96.2
C-C,[CH2]C(=O)OC(C)CS(C)(=O)=O + [CH2]N,80.9
C-N,[CH2]CC(=O)OC(C)CS(C)(=O)=O + [NH2],86.8
C-H,[CH2]C(CS(C)(=O)=O)OC(=O)CCN + [H],103.6
C-H,C[C](CS(C)(=O)=O)OC(=O)CCN + [H],97.8
C-H,CC([CH]S(C)(=O)=O)OC(=O)CCN + [H],100.5
C-H,[CH2]S(=O)(=O)CC(C)OC(=O)CCN + [H],103.9
C-H,CC(CS(C)(=O)=O)OC(=O)[CH]CN + [H],97.5
C-H,CC(CS(C)(=O)=O)OC(=O)C[CH]N + [H],92.4
N-H,CC(CS(C)(=O)=O)OC(=O)CC[NH] + [H],101.1

NNC1C(Cl)CSC1Br:

bond,radicals formed,bond dissociation enthalpy (kcal/mol)
N-N,[NH2] + [NH]C1C(Cl)CSC1Br,66.4
C-N,[NH]N + ClC1[CH]C(Br)SC1,64.0
C-Cl,NNC1[CH]CSC1Br + [Cl],81.0
C-Br,NNC1[CH]SCC1Cl + [Br],61.0
N-H,[NH]NC1C(Cl)CSC1Br + [H],83.2
N-H,N[N]C1C(Cl)CSC1Br + [H],80.8
C-H,NNC1[C](Cl)CSC1Br + [H],95.2
C-H,NNC1C(Cl)[CH]SC1Br + [H],90.3
C-H,NNC1[C](Br)SCC1Cl + [H],91.7

COCC(=O)OCN:

bond,radicals formed,bond dissociation enthalpy (kcal/mol)
C-O,[CH3] + NCOC(=O)C[O],84.9
C-O,C[O] + [CH2]C(=O)OCN,79.3
C-C,[CH2]OC + NCO[C]=O,86.2
C-O,COC[C]=O + NC[O],98.2
C-O,COCC([O])=O + [CH2]N,88.2
C-N,[CH2]OC(=O)COC + [NH2],90.6
C-H,[CH2]OCC(=O)OCN + [H],97.2
C-H,CO[CH]C(=O)OCN + [H],87.8
C-H,COCC(=O)O[CH]N + [H],96.6
N-H,COCC(=O)OC[NH] + [H],103.6

O=CC1CC(C2CC2)CO1:

bond,radicals formed,bond dissociation enthalpy (kcal/mol)
C-C,[CH]=O + [CH]1CC(C2CC2)CO1,77.9
C-C,O=CC1C[CH]CO1 + [CH]1CC1,97.5
C-H,O=[C]C1CC(C2CC2)CO1 + [H],89.6
C-H,O=C[C]1CC(C2CC2)CO1 + [H],78.4
C-H,O=CC1[CH]C(C2CC2)CO1 + [H],99.0
C-H,O=CC1C[C](C2CC2)CO1 + [H],95.2
C-H,O=CC1CC([C]2CC2)CO1 + [H],107.0
C-H,O=CC1CC(C2[CH]C2)CO1 + [H],109.0
C-H,O=CC1CC(C2CC2)[CH]O1 + [H],94.5

C#CC(N)C(=O)OCCl:

bond,radicals formed,bond dissociation enthalpy (kcal/mol)
C-C,[C]#C + N[CH]C(=O)OCCl,101.7
C-N,C#C[CH]C(=O)OCCl + [NH2],71.6
C-C,C#C[CH]N + O=[C]OCCl,72.9
C-O,C#CC(N)[C]=O + [O]CCl,95.8
C-Cl,C#CC(N)C(=O)O[CH2] + [Cl],82.3
C-H,[C]#CC(N)C(=O)OCCl + [H],133.7
C-H,C#C[C](N)C(=O)OCCl + [H],70.7
N-H,C#CC([NH])C(=O)OCCl + [H],103.1
C-H,C#CC(N)C(=O)O[CH]Cl + [H],98.8

FC(F)c1csc(Cl)c1:

bond,radicals formed,bond dissociation enthalpy (kcal/mol)
C-F,[F] + F[CH]c1csc(Cl)c1,107.9
C-C,F[CH]F + Clc1c[c]cs1,108.0
C-Cl,FC(F)c1c[c]sc1 + [Cl],97.6
C-H,F[C](F)c1csc(Cl)c1 + [H],94.8
C-H,FC(F)c1[c]sc(Cl)c1 + [H],119.2
C-H,FC(F)c1[c]c(Cl)sc1 + [H],117.8

C#CCOC(=O)C(O)Cl:

bond,radicals formed,bond dissociation enthalpy (kcal/mol)
C-C,[C]#C + [CH2]OC(=O)C(O)Cl,121.4
C-O,C#CC[O] + O=[C]C(O)Cl,102.0
C-C,C#CCO[C]=O + O[CH]Cl,87.8
C-O,C#CCOC(=O)[CH]Cl + [OH],90.5
C-Cl,C#CCOC(=O)[CH]O + [Cl],69.0
C-H,[C]#CCOC(=O)C(O)Cl + [H],134.0
C-H,C#C[CH]OC(=O)C(O)Cl + [H],88.3
C-H,C#CCOC(=O)[C](O)Cl + [H],88.7
O-H,C#CCOC(=O)C([O])Cl + [H],111.1